# Bond dissociation enthalpy by substituent (computed, gas phase, 298.15 K, ±2 kJ/mol)

substituent: molecule; product; bond dissociation enthalpy (kJ/mol)
- carbamoyl: CCCCCCC(N)=O; C[CH]CCCCC(N)=O + [H]; 410
- carboxy: CCCCCCC(=O)O; C[CH]CCCCC(=O)O + [H]; 410
- formyl: CCCCCCC=O; C[CH]CCCCC=O + [H]; 410
- isopropyl: CCCCCCC(C)C; C[CH]CCCCC(C)C + [H]; 411
- methoxy: CCCCCCOC; C[CH]CCCCOC + [H]; 411
- methoxycarbonyl: CCCCCCC(=O)OC; C[CH]CCCCC(=O)OC + [H]; 411
- ethyl: CCCCCCCC; C[CH]CCCCCC + [H]; 412
- acetyl: CCCCCCC(C)=O; C[CH]CCCCC(C)=O + [H]; 412
- methylthio: CCCCCCSC; C[CH]CCCCSC + [H]; 412
- hydroxymethyl: CCCCCCCO; C[CH]CCCCCO + [H]; 412
- cyclopropyl: CCCCCCC1CC1; C[CH]CCCCC1CC1 + [H]; 412
- tert-butyl: CCCCCCC(C)(C)C; C[CH]CCCCC(C)(C)C + [H]; 413
- vinyl: C=CCCCCCC; C=CCCCC[CH]C + [H]; 413
- aminomethyl: CCCCCCCN; C[CH]CCCCCN + [H]; 413
- methyl: CCCCCCC; C[CH]CCCCC + [H]; 413
- fluoro: CCCCCCF; C[CH]CCCCF + [H]; 413
- mercapto: CCCCCCS; C[CH]CCCCS + [H]; 413
- acetoxy: CCCCCCOC(C)=O; C[CH]CCCCOC(C)=O + [H]; 413
- chloro: CCCCCCCl; C[CH]CCCCCl + [H]; 413
- methylsulfonyl: CCCCCCS(C)(=O)=O; C[CH]CCCCS(C)(=O)=O + [H]; 413
- dimethylamino: CCCCCCN(C)C; C[CH]CCCCN(C)C + [H]; 413
- trifluoromethyl: CCCCCCC(F)(F)F; C[CH]CCCCC(F)(F)F + [H]; 413
- benzyl: CCCCCCCc1ccccc1; C[CH]CCCCCc1ccccc1 + [H]; 413
- bromo: CCCCCCBr; C[CH]CCCCBr + [H]; 413
- ethynyl: C#CCCCCCC; C#CCCCC[CH]C + [H]; 413
- nitro: CCCCCC[N+](=O)[O-]; C[CH]CCCC[N+](=O)[O-] + [H]; 414
- cyano: CCCCCCC#N; C[CH]CCCCC#N + [H]; 414
- acetamido: CCCCCCNC(C)=O; C[CH]CCCCNC(C)=O + [H]; 414

- nitro: N#CC(O)C(=O)OC[N+](=O)[O-]; N#C[CH]C(=O)OC[N+](=O)[O-] + [OH]; 341
- cyano: N#CCOC(=O)C(O)C#N; N#C[CH]C(=O)OCC#N + [OH]; 342
- bromo: N#CC(O)C(=O)OCBr; N#C[CH]C(=O)OCBr + [OH]; 343
- chloro: N#CC(O)C(=O)OCCl; N#C[CH]C(=O)OCCl + [OH]; 343
- fluoro: N#CC(O)C(=O)OCF; N#C[CH]C(=O)OCF + [OH]; 343
- trifluoromethyl: N#CC(O)C(=O)OCC(F)(F)F; N#C[CH]C(=O)OCC(F)(F)F + [OH]; 343
- hydroxy: N#CC(O)C(=O)OCO; N#C[CH]C(=O)OCO + [OH]; 344
- acetamido: CC(=O)NCOC(=O)C(O)C#N; CC(=O)NCOC(=O)[CH]C#N + [OH]; 345
- aminomethyl: N#CC(O)C(=O)OCCN; N#C[CH]C(=O)OCCN + [OH]; 345
- acetoxy: CC(=O)OCOC(=O)C(O)C#N; CC(=O)OCOC(=O)[CH]C#N + [OH]; 345
- carboxy: N#CC(O)C(=O)OCC(=O)O; N#C[CH]C(=O)OCC(=O)O + [OH]; 345
- formyl: N#CC(O)C(=O)OCC=O; N#C[CH]C(=O)OCC=O + [OH]; 345
- methoxy: COCOC(=O)C(O)C#N; COCOC(=O)[CH]C#N + [OH]; 345
- mercapto: N#CC(O)C(=O)OCS; N#C[CH]C(=O)OCS + [OH]; 345
- H: COC(=O)C(O)C#N; COC(=O)[CH]C#N + [OH]; 345
- hydroxymethyl: N#CC(O)C(=O)OCCO; N#C[CH]C(=O)OCCO + [OH]; 345
- methoxycarbonyl: COC(=O)COC(=O)C(O)C#N; COC(=O)COC(=O)[CH]C#N + [OH]; 346
- tert-butyl: CC(C)(C)COC(=O)C(O)C#N; CC(C)(C)COC(=O)[CH]C#N + [OH]; 346
- carbamoyl: N#CC(O)C(=O)OCC(N)=O; N#C[CH]C(=O)OCC(N)=O + [OH]; 346
- ethynyl: C#CCOC(=O)C(O)C#N; C#CCOC(=O)[CH]C#N + [OH]; 346
- acetyl: CC(=O)COC(=O)C(O)C#N; CC(=O)COC(=O)[CH]C#N + [OH]; 346
- vinyl: C=CCOC(=O)C(O)C#N; C=CCOC(=O)[CH]C#N + [OH]; 346
- phenyl: N#CC(O)C(=O)OCc1ccccc1; N#C[CH]C(=O)OCc1ccccc1 + [OH]; 346
- amino: N#CC(O)C(=O)OCN; N#C[CH]C(=O)OCN + [OH]; 347
- cyclopropyl: N#CC(O)C(=O)OCC1CC1; N#C[CH]C(=O)OCC1CC1 + [OH]; 347
- dimethylamino: CN(C)COC(=O)C(O)C#N; CN(C)COC(=O)[CH]C#N + [OH]; 347
- methylsulfonyl: CS(=O)(=O)COC(=O)C(O)C#N; CS(=O)(=O)COC(=O)[CH]C#N + [OH]; 347
- benzyl: N#CC(O)C(=O)OCCc1ccccc1; N#C[CH]C(=O)OCCc1ccccc1 + [OH]; 347
- isopropyl: CC(C)COC(=O)C(O)C#N; CC(C)COC(=O)[CH]C#N + [OH]; 347
- methyl: CCOC(=O)C(O)C#N; CCOC(=O)[CH]C#N + [OH]; 348
- ethyl: CCCOC(=O)C(O)C#N; CCCOC(=O)[CH]C#N + [OH]; 348
- methylthio: CSCOC(=O)C(O)C#N; CSCOC(=O)[CH]C#N + [OH]; 351

- propargyl: C#CCBCC#N; C#CCB[CH]C#N + [H]; 368
- H: BCC#N; B[CH]C#N + [H]; 368
- ethynyl: C#CBCC#N; C#CB[CH]C#N + [H]; 369
- aminomethyl: N#CCBCN; N#C[CH]BCN + [H]; 371
- vinyl: C=CBCC#N; C=CB[CH]C#N + [H]; 371
- oxiranyl: N#CCBC1CO1; N#C[CH]BC1CO1 + [H]; 373
- 2-hydroxyethyl: N#CCBCCO; N#C[CH]BCCO + [H]; 374